## Electron affinities of radicals (computed, isolated molecules, 298.15 K, machine-learned potential, ±2 kJ/mol)

| radical | anion | electron affinity (kJ/mol) |
| --- | --- | --- |
| CC(C)c1coc(C[NH])n1 | CC(C)c1coc(C[NH-])n1 | 104.6 |
| CC(C)c1coc([NH])n1 | CC(C)c1coc([NH-])n1 | 186.3 |
| CC(C)(C)c1nc([O])co1 | CC(C)(C)c1nc([O-])co1 | 187.9 |
| [CH2]S(=O)(=O)c1coc(C(C)(C)C)n1 | [CH2-]S(=O)(=O)c1coc(C(C)(C)C)n1 | 232.6 |
| CC(C)c1coc([O])n1 | CC(C)c1coc([O-])n1 | 235.9 |
| [CH2]S(=O)(=O)c1nc(C(C)C)co1 | [CH2-]S(=O)(=O)c1nc(C(C)C)co1 | 257.9 |